Reaction enthalpies from bond strengths, calculated (gas phase, 298.15 K, bond dissociation enthalpies in kcal/mol, machine-learned potential, ±0.5 kcal/mol)

NCc1cccnc1C1CC1 + hydrogen chloride, Cl → ClCc1cccnc1C1CC1 + ammonia, N
Broken: C-N in NCc1cccnc1C1CC1 73.7, Cl-H in hydrogen chloride, Cl 103.0
Formed: C-Cl in ClCc1cccnc1C1CC1 72.1, N-H in ammonia, N 107.2
ΔH = 176.7 - 179.3 = -2.6 kcal/mol

NCc1cccnc1CO + chlorine, ClCl → OCCl + NCc1cccnc1Cl
Broken: C-C in NCc1cccnc1CO 97.3, Cl-Cl in chlorine, ClCl 57.8
Formed: C-Cl in OCCl 83.2, C-Cl in NCc1cccnc1Cl 93.0
ΔH = 155.1 - 176.2 = -21.1 kcal/mol